## Computed electron affinities of radicals (isolated molecules, 298.15 K, machine-learned potential, ±0.017 eV)

radical	anion	electron affinity (eV)
CCCP[S]	CCCP[S-]	2.127